Bond strengths (computed, gas phase, 298.15 K, ±0.02 eV)

CN(C)CCCCC(=O)N=[N+]=[N-]

| bond | radicals formed | bond dissociation enthalpy (eV) |
| --- | --- | --- |
| C-N | CN(C)CCCC[C]=O + [N]=[N+]=[N-] | 3.470 |
| C-N | [CH3] (methyl radical) + C[N]CCCCC(=O)N=[N+]=[N-] | 3.472 |
| C-N | C[N]C + [CH2]CCCC(=O)N=[N+]=[N-] | 3.527 |
| C-C | [CH2]N(C)C + [CH2]CCC(=O)N=[N+]=[N-] | 3.611 |
| C-C | [CH2]CCN(C)C + [CH2]C(=O)N=[N+]=[N-] | 3.782 |
| C-C | [CH2]CN(C)C + [CH2]CC(=O)N=[N+]=[N-] | 3.950 |
| C-H | CN(C)CCC[CH]C(=O)N=[N+]=[N-] + [H] (hydrogen atom) | 3.985 |
| C-C | [CH2]CCCN(C)C + [N-]=[N+]=N[C]=O | 4.011 |
| C-H | CN(C)[CH]CCCC(=O)N=[N+]=[N-] + [H] (hydrogen atom) | 4.055 |
| C-H | [CH2]N(C)CCCCC(=O)N=[N+]=[N-] + [H] (hydrogen atom) | 4.132 |
| C-H | CN(C)C[CH]CCC(=O)N=[N+]=[N-] + [H] (hydrogen atom) | 4.277 |
| C-H | CN(C)CC[CH]CC(=O)N=[N+]=[N-] + [H] (hydrogen atom) | 4.304 |

CN(C)CCCCC(F)(F)F

| bond | radicals formed | bond dissociation enthalpy (eV) |
| --- | --- | --- |
| C-N | [CH3] (methyl radical) + C[N]CCCCC(F)(F)F | 3.379 |
| C-N | C[N]C + [CH2]CCCC(F)(F)F | 3.443 |
| C-C | [CH2]N(C)C + [CH2]CCC(F)(F)F | 3.528 |
| C-C | [CH2]CN(C)C + [CH2]CC(F)(F)F | 3.906 |
| C-H | CN(C)[CH]CCCC(F)(F)F + [H] (hydrogen atom) | 3.987 |
| C-H | [CH2]N(C)CCCCC(F)(F)F + [H] (hydrogen atom) | 4.019 |
| C-C | [CH2]CCN(C)C + [CH2]C(F)(F)F | 4.044 |
| C-H | CN(C)C[CH]CCC(F)(F)F + [H] (hydrogen atom) | 4.288 |
| C-H | CN(C)CC[CH]CC(F)(F)F + [H] (hydrogen atom) | 4.308 |
| C-H | CN(C)CCC[CH]C(F)(F)F + [H] (hydrogen atom) | 4.408 |
| C-C | [CH2]CCCN(C)C + F[C](F)F | 4.425 |
| C-F | CN(C)CCCC[C](F)F + [F] (fluorine atom) | 5.547 |

CN(C)CCCCC1CC1

| bond | radicals formed | bond dissociation enthalpy (eV) |
| --- | --- | --- |
| C-N | [CH3] (methyl radical) + C[N]CCCCC1CC1 | 3.374 |
| C-N | C[N]C + [CH2]CCCC1CC1 | 3.433 |
| C-C | [CH2]N(C)C + [CH2]CCC1CC1 | 3.501 |
| C-C | [CH2]CCN(C)C + [CH2]C1CC1 | 3.736 |
| C-C | [CH2]CN(C)C + [CH2]CC1CC1 | 3.846 |
| C-H | CN(C)[CH]CCCC1CC1 + [H] (hydrogen atom) | 3.992 |
| C-H | [CH2]N(C)CCCCC1CC1 + [H] (hydrogen atom) | 4.012 |
| C-H | CN(C)CCC[CH]C1CC1 + [H] (hydrogen atom) | 4.211 |
| C-C | [CH2]CCCN(C)C + [CH]1CC1 | 4.259 |
| C-H | CN(C)C[CH]CCC1CC1 + [H] (hydrogen atom) | 4.263 |
| C-H | CN(C)CC[CH]CC1CC1 + [H] (hydrogen atom) | 4.303 |
| C-H | CN(C)CCCC[C]1CC1 + [H] (hydrogen atom) | 4.591 |
| C-H | CN(C)CCCCC1[CH]C1 + [H] (hydrogen atom) | 4.729 |

CN(C)CCCCC=O

| bond | radicals formed | bond dissociation enthalpy (eV) |
| --- | --- | --- |
| C-N | [CH3] (methyl radical) + C[N]CCCCC=O | 3.424 |
| C-N | C[N]C + [CH2]CCCC=O | 3.488 |
| C-C | [CH2]N(C)C + [CH2]CCC=O | 3.553 |
| C-C | [CH2]CCN(C)C + [CH2]C=O | 3.629 |
| C-C | [CH2]CCCN(C)C + [CH]=O (formyl radical) | 3.679 |
| C-H | CN(C)CCCC[C]=O + [H] (hydrogen atom) | 3.892 |
| C-C | [CH2]CN(C)C + [CH2]CC=O | 3.893 |
| C-H | CN(C)CCC[CH]C=O + [H] (hydrogen atom) | 3.982 |
| C-H | CN(C)[CH]CCCC=O + [H] (hydrogen atom) | 4.015 |
| C-H | [CH2]N(C)CCCCC=O + [H] (hydrogen atom) | 4.072 |
| C-H | CN(C)C[CH]CCC=O + [H] (hydrogen atom) | 4.273 |
| C-H | CN(C)CC[CH]CC=O + [H] (hydrogen atom) | 4.273 |

CN(C)CCCCCN

| bond | radicals formed | bond dissociation enthalpy (eV) |
| --- | --- | --- |
| C-N | [CH3] (methyl radical) + C[N]CCCCCN | 3.372 |
| C-N | C[N]C + [CH2]CCCCN | 3.426 |
| C-C | [CH2]N(C)C + [CH2]CCCN | 3.496 |
| C-C | [CH2]CCCN(C)C + [CH2]N | 3.535 |
| C-N | [CH2]CCCCN(C)C + [NH2] (amino radical) | 3.694 |
| C-C | [CH2]CN(C)C + [CH2]CCN | 3.828 |
| C-C | [CH2]CCN(C)C + [CH2]CN | 3.848 |
| C-H | CN(C)CCCC[CH]N + [H] (hydrogen atom) | 3.971 |
| C-H | CN(C)[CH]CCCCN + [H] (hydrogen atom) | 3.987 |
| C-H | [CH2]N(C)CCCCCN + [H] (hydrogen atom) | 3.990 |
| C-H | CN(C)CC[CH]CCN + [H] (hydrogen atom) | 4.192 |
| C-H | CN(C)C[CH]CCCN + [H] (hydrogen atom) | 4.265 |
| C-H | CN(C)CCC[CH]CN + [H] (hydrogen atom) | 4.271 |
| N-H | CN(C)CCCCC[NH] + [H] (hydrogen atom) | 4.297 |

CN(C)CCCCCc1ccccc1

| bond | radicals formed | bond dissociation enthalpy (eV) |
| --- | --- | --- |
| C-C | [CH2]CCCN(C)C + [CH2]c1ccccc1 (benzyl radical) | 3.350 |
| C-N | [CH3] (methyl radical) + C[N]CCCCCc1ccccc1 | 3.399 |
| C-N | C[N]C + [CH2]CCCCc1ccccc1 | 3.434 |
| C-C | [CH2]N(C)C + [CH2]CCCc1ccccc1 | 3.496 |
| C-H | CN(C)CCCC[CH]c1ccccc1 + [H] (hydrogen atom) | 3.809 |
| C-C | [CH2]CN(C)C + [CH2]CCc1ccccc1 | 3.851 |
| C-C | [CH2]CCN(C)C + [CH2]Cc1ccccc1 | 3.881 |
| C-H | CN(C)[CH]CCCCc1ccccc1 + [H] (hydrogen atom) | 3.985 |
| C-H | [CH2]N(C)CCCCCc1ccccc1 + [H] (hydrogen atom) | 4.038 |
| C-H | CN(C)CCC[CH]Cc1ccccc1 + [H] (hydrogen atom) | 4.255 |
| C-H | CN(C)C[CH]CCCc1ccccc1 + [H] (hydrogen atom) | 4.265 |
| C-H | CN(C)CC[CH]CCc1ccccc1 + [H] (hydrogen atom) | 4.280 |
| C-C | [CH2]CCCCN(C)C + [c]1ccccc1 (phenyl radical) | 4.460 |
| C-H | CN(C)CCCCCc1c[c]ccc1 + [H] (hydrogen atom) | 4.872 |
| C-H | CN(C)CCCCCc1[c]cccc1 + [H] (hydrogen atom) | 4.872 |
| C-H | CN(C)CCCCCc1cc[c]cc1 + [H] (hydrogen atom) | 4.892 |

CN(C)CCCCCl

| bond | radicals formed | bond dissociation enthalpy (eV) |
| --- | --- | --- |
| C-N | [CH3] (methyl radical) + C[N]CCCCCl | 3.392 |
| C-N | C[N]C + [CH2]CCCCl | 3.466 |
| C-C | [CH2]N(C)C + [CH2]CCCl | 3.557 |
| C-Cl | [CH2]CCCN(C)C + [Cl] (chlorine atom) | 3.727 |
| C-C | [CH2]CCN(C)C + [CH2]Cl | 3.880 |
| C-C | [CH2]CN(C)C + [CH2]CCl | 3.888 |
| C-H | CN(C)[CH]CCCCl + [H] (hydrogen atom) | 4.003 |
| C-H | [CH2]N(C)CCCCCl + [H] (hydrogen atom) | 4.015 |
| C-H | CN(C)CCC[CH]Cl + [H] (hydrogen atom) | 4.236 |
| C-H | CN(C)CC[CH]CCl + [H] (hydrogen atom) | 4.258 |
| C-H | CN(C)C[CH]CCCl + [H] (hydrogen atom) | 4.289 |

CN(C)CCCCS

| bond | radicals formed | bond dissociation enthalpy (eV) |
| --- | --- | --- |
| C-S | [CH2]CCCN(C)C + [SH] (sulfanyl radical) | 3.242 |
| C-N | [CH3] (methyl radical) + C[N]CCCCS | 3.371 |
| C-N | C[N]C + [CH2]CCCS | 3.433 |
| C-C | [CH2]N(C)C + [CH2]CCS | 3.502 |
| C-C | [CH2]CCN(C)C + [CH2]S | 3.607 |
| S-H | CN(C)CCCC[S] + [H] (hydrogen atom) | 3.741 |
| C-C | [CH2]CN(C)C + [CH2]CS | 3.816 |
| C-H | CN(C)CCC[CH]S + [H] (hydrogen atom) | 3.962 |
| C-H | CN(C)[CH]CCCS + [H] (hydrogen atom) | 3.983 |
| C-H | [CH2]N(C)CCCCS + [H] (hydrogen atom) | 4.008 |
| C-H | CN(C)CC[CH]CS + [H] (hydrogen atom) | 4.189 |
| C-H | CN(C)C[CH]CCS + [H] (hydrogen atom) | 4.260 |